**Deprotonation enthalpies, calculated (isolated molecules, 298.15 K, from a machine-learned potential, ±0.02 eV)**

O=C1CCC1:

ion formed: atom, deprotonation enthalpy (eV)
O=C1[CH-]CC1: C, 15.897

O=C1CCC1C(F)(F)F:

O=C1CC[C-]1C(F)(F)F: C, 15.089
O=C1[CH-]CC1C(F)(F)F: C, 15.321

O=C1CCC1C(F)F:

O=C1CC[C-]1C(F)F: C, 15.176
O=C1[CH-]CC1C(F)F: C, 15.463

O=C1CCC1C1CC1:

O=C1CC[C-]1C1CC1: C, 15.736
O=C1[CH-]CC1C1CC1: C, 15.737